Bonds broken and formed (computed, gas phase, 298.15 K, bond dissociation enthalpies in kJ/mol, machine-learned potential, ±2 kJ/mol)

CCC(N)CC(C)=O + CCl -> CCC(C)CC(C)=O + NCl; broken C-N in CCC(N)CC(C)=O 367, C-Cl in CCl 350; formed C-C in CCC(C)CC(C)=O 371, N-Cl in NCl 256; ΔH 717 - 627 = 90 kJ/mol

C#CC(N)C(=O)NCC(C)=O + F -> CF + C#CC(N)C(=O)NCC=O; broken C-C in C#CC(N)C(=O)NCC(C)=O 367, F-H in F 570; formed C-F in CF 461, C-H in C#CC(N)C(=O)NCC=O 382; ΔH 937 - 843 = 94 kJ/mol

CC(=O)OCCCCCC(F)(F)F + Br -> CC(=O)OCCCCCBr + FC(F)F; broken C-C in CC(=O)OCCCCCC(F)(F)F 424, Br-H in Br 365; formed C-Br in CC(=O)OCCCCCBr 301, C-H in FC(F)F 446; ΔH 789 - 747 = 42 kJ/mol

COCC(=O)CC(=O)O + [H][H] -> COCC(=O)CC=O + O; broken C-O in COCC(=O)CC(=O)O 457, H-H in [H][H] 435; formed C-H in COCC(=O)CC=O 373, O-H in O 496; ΔH 892 - 869 = 23 kJ/mol